Enthalpies of isomers of C8H16OSi, computed (isolated molecules, 298.15 K, ±0.2 kcal/mol)

isomer: ΔH relative to the lowest isomer listed (kcal/mol)
- C=C(C)/C=C/O[Si](C)(C)C: 0.0
- C=C(C)/C=C\O[Si](C)(C)C: 1.1